## Computed conformers of CCO[C@@H]1CC[C@H](F)CCN1CNc1nsc(CC)n1 (gas phase, atoms numbered as in the SMILES, hydrogens last, from a machine-learned potential, ±0.4 kJ/mol)

conformer,shape,energy above the lowest (kJ/mol)
1,C1-C2-O3-C4 -165°; C2-O3-C4-C5 -64°; C10-N11-C12-N13 -58°; N11-C12-N13-C14 95°; C12-N13-C14-N15 18°; hydrogen bond N13-H···O3 2.19 Å,0.0
2,C1-C2-O3-C4 -180°; C2-O3-C4-C5 -168°; C10-N11-C12-N13 66°; N11-C12-N13-C14 69°; C12-N13-C14-N15 26°,7.8
3,C1-C2-O3-C4 175°; C2-O3-C4-C5 -170°; C10-N11-C12-N13 -76°; N11-C12-N13-C14 -59°; C12-N13-C14-N15 148°,12.4
4,C1-C2-O3-C4 -86°; C2-O3-C4-C5 -89°; C10-N11-C12-N13 -60°; N11-C12-N13-C14 -179°; C12-N13-C14-N15 156°; hydrogen bond N13-H···O3 2.11 Å,13.1
5,C1-C2-O3-C4 -173°; C2-O3-C4-C5 -74°; C10-N11-C12-N13 70°; N11-C12-N13-C14 -161°; C12-N13-C14-N15 14°,13.7